Relaxed molecules, computed positions (Å). Atoms in no particular order

atom x y z
H1 -0.469 1.910 -1.057
H2 0.498 1.966 0.419
H3 -1.299 0.771 1.659
C4 0.356 0.041 -0.459
O5 -0.449 -0.711 -1.325
F6 -2.488 0.585 0.048
C7 1.204 -1.867 0.654
H8 1.250 -2.261 1.664
C9 -1.492 1.304 0.732
H10 0.629 -2.544 0.023
C11 -0.255 1.394 -0.122
H12 2.210 -1.760 0.253
O13 0.565 -0.602 0.756
H14 1.439 -0.117 -2.018
O15 1.568 0.214 -1.127
H16 -1.905 2.289 0.939
H17 -1.362 -0.613 -1.036

Bonds of each atom but hydrogen, with their lengths:
C4: O5 1.401, C11 1.522, O13 1.390, O15 1.395
O5: C4 1.401, H17 0.963
F6: C9 1.406
C7: H8 1.085, H10 1.090, H12 1.088, O13 1.421
C9: H3 1.087, F6 1.406, C11 1.506, H16 1.088
C11: H1 1.089, H2 1.089, C4 1.522, C9 1.506
O13: C4 1.390, C7 1.421
O15: C4 1.395, H14 0.959

SMILES: COC(O)(O)CCF

Atoms in the order of the SMILES: C7, O13, C4, O15, O5, C11, C9, F6


atom x y z
C1 -0.396 -0.004 1.061
O2 0.339 0.463 2.095
F3 2.285 0.019 -3.751
H4 1.323 0.068 -0.043
C5 -1.751 0.132 2.804
C6 1.751 0.248 -2.560
N7 0.689 -0.643 -2.358
H8 -2.460 -0.605 0.776
C9 -0.516 0.539 3.165
H10 -2.616 0.087 3.440
H11 0.212 -0.905 -3.206
C12 -0.199 -0.593 -1.268
C13 -1.684 -0.232 1.414
N14 0.340 -0.129 -0.109
F15 1.399 1.540 -2.514
H16 -0.082 0.895 4.080
F17 2.704 0.094 -1.631
O18 -1.337 -0.976 -1.393

Bonds of each atom but hydrogen, with their lengths:
C1: O2 1.352, C13 1.355, N14 1.388
O2: C1 1.352, C9 1.372
F3: C6 1.325
C5: C9 1.350, H10 1.075, C13 1.438
C6: F3 1.325, N7 1.401, F15 1.340, F17 1.340
N7: C6 1.401, H11 1.008, C12 1.407
C9: O2 1.372, C5 1.350, H16 1.073
C12: N7 1.407, N14 1.360, O18 1.207
C13: C1 1.355, C5 1.438, H8 1.072
N14: C1 1.388, H4 1.005, C12 1.360
F15: C6 1.340
F17: C6 1.340
O18: C12 1.207

Double bond: C12=O18
Aromatic bonds: C1:O2, C1:C13, O2:C9, C5:C9, C5:C13

SMILES: O=C(Nc1ccco1)NC(F)(F)F

Atoms in the order of the SMILES: O18, C12, N14, C1, C13, C5, C9, O2, N7, C6, F3, F17, F15